Conformers (calculated, gas phase, atoms numbered as in the SMILES, hydrogens last, ±0.004 eV)

N#Cc1ccc([C@H](F)CS)cc1

| conformer | shape | ΔE (eV) |
| --- | --- | --- |
| 1 | C5-C6-C7-F8 -142°; C6-C7-C9-S10 -69°; C7-C9-S10-H18 70° | 0.000 |
| 2 | C5-C6-C7-F8 -160°; C6-C7-C9-S10 -176°; C7-C9-S10-H18 -60° | 0.007 |
| 3 | C5-C6-C7-F8 14°; C6-C7-C9-S10 59°; C7-C9-S10-H18 65° | 0.031 |
| 4 | C5-C6-C7-F8 -145°; C6-C7-C9-S10 -68°; C7-C9-S10-H18 -76° | 0.040 |
| 5 | C5-C6-C7-F8 -165°; C6-C7-C9-S10 58°; C7-C9-S10-H18 -72° | 0.045 |

N#Cc1ccc([C@H](F)C[SiH3])cc1

| conformer | shape | ΔE (eV) |
| --- | --- | --- |
| 1 | C5-C6-C7-F8 -139°; C6-C7-C9-Si10 -60° | 0.000 |
| 2 | C5-C6-C7-F8 -153°; C6-C7-C9-Si10 174° | 0.026 |